**Bond lengths and angles (calculated, gas phase, atoms numbered as in the SMILES, hydrogens last)**

**C[Si](C)(C)c1ccccc1CN**

bond: length (Å)
C1-Si2: 1.870
Si2-C3: 1.872
Si2-C4: 1.871
Si2-C5: 1.885
C5:C6: 1.403
C6:C7: 1.390
C7:C8: 1.389
C8:C9: 1.389
C9:C10: 1.396
C10-C11: 1.511
C11-N12: 1.466
C10:C5: 1.409
C1-H13: 1.091
C1-H14: 1.091
C1-H15: 1.090
C3-H16: 1.090
C3-H17: 1.092
C3-H18: 1.092
C4-H19: 1.092
C4-H20: 1.090
C4-H21: 1.091
C6-H22: 1.082
C7-H23: 1.081
C8-H24: 1.081
C9-H25: 1.084
C11-H26: 1.090
C11-H27: 1.089
N12-H28: 1.013
N12-H29: 1.013

angle: value (degrees)
C1-Si2-C3: 107.6
C1-Si2-C4: 108.2
C1-Si2-C5: 108.5
C3-Si2-C4: 109.9
C3-Si2-C5: 112.1
C4-Si2-C5: 110.4
Si2-C5-C6: 118.1
Si2-C5-C10: 124.2
C6-C5-C10: 117.6
C5-C6-C7: 122.1
C6-C7-C8: 119.6
C7-C8-C9: 119.4
C8-C9-C10: 121.3
C9-C10-C11: 117.8

**C[Si](C)(C)c1ccccc1F**

bond: length (Å)
C1-Si2: 1.867
Si2-C3: 1.865
Si2-C4: 1.865
Si2-C5: 1.881
C5:C6: 1.402
C6:C7: 1.391
C7:C8: 1.390
C8:C9: 1.391
C9:C10: 1.382
C10-F11: 1.353
C10:C5: 1.389
C1-H12: 1.091
C1-H13: 1.091
C1-H14: 1.091
C3-H15: 1.091
C3-H16: 1.091
C3-H17: 1.090
C4-H18: 1.091
C4-H19: 1.090
C4-H20: 1.090
C6-H21: 1.082
C7-H22: 1.081
C8-H23: 1.080
C9-H24: 1.080

angle: value (degrees)
C1-Si2-C3: 109.9
C1-Si2-C4: 109.9
C1-Si2-C5: 107.9
C3-Si2-C4: 110.3
C3-Si2-C5: 109.3
C4-Si2-C5: 109.4
Si2-C5-C6: 122.9
Si2-C5-C10: 121.5
C6-C5-C10: 115.6
C5-C6-C7: 121.9
C6-C7-C8: 119.9
C7-C8-C9: 120.0
C8-C9-C10: 118.1
C9-C10-F11: 117.5

**C[Si](C)(C)c1ccccc1NCc1ccsc1**

bond: length (Å)
C1-Si2: 1.868
Si2-C3: 1.869
Si2-C4: 1.877
Si2-C5: 1.877
C5:C6: 1.397
C6:C7: 1.393
C7:C8: 1.386
C8:C9: 1.391
C9:C10: 1.398
C10-N11: 1.395
N11-C12: 1.451
C12-C13: 1.497
C13:C14: 1.427
C14:C15: 1.364
C15:S16: 1.712
S16:C17: 1.711
C10:C5: 1.415
C17:C13: 1.367
C1-H18: 1.092
C1-H19: 1.091
C1-H20: 1.090
C3-H21: 1.092
C3-H22: 1.091
C3-H23: 1.090
C4-H24: 1.091
C4-H25: 1.092
C4-H26: 1.091
C6-H27: 1.082
C7-H28: 1.080
C8-H29: 1.081
C9-H30: 1.080
N11-H31: 1.007
C12-H32: 1.097
C12-H33: 1.092
C14-H34: 1.079
C15-H35: 1.077
C17-H36: 1.078

angle: value (degrees)
C1-Si2-C3: 109.2
C1-Si2-C4: 107.6
C1-Si2-C5: 108.9
C3-Si2-C4: 109.3
C3-Si2-C5: 110.2
C4-Si2-C5: 111.6
Si2-C5-C6: 119.1
Si2-C5-C10: 123.3
C6-C5-C10: 117.6
C5-C6-C7: 122.5
C6-C7-C8: 118.9
C7-C8-C9: 120.5
C8-C9-C10: 120.4
C9-C10-N11: 120.7

**C[Si](C)(C)c1ccccc1S(=O)(=O)NCc1cnn(C#N)n1**

bond: length (Å)
C1-Si2: 1.872
Si2-C3: 1.861
Si2-C4: 1.872
Si2-C5: 1.910
C5:C6: 1.403
C6:C7: 1.393
C7:C8: 1.386
C8:C9: 1.390
C9:C10: 1.393
C10-S11: 1.774
S11=O12: 1.427
S11=O13: 1.426
S11-N14: 1.633
N14-C15: 1.461
C15-C16: 1.496
C16:C17: 1.415
C17:N18: 1.320
N18:N19: 1.343
N19-C20: 1.350
C20#N21: 1.157
N19:N22: 1.342
C10:C5: 1.410
N22:C16: 1.324
C1-H23: 1.092
C1-H24: 1.093
C1-H25: 1.089
C3-H26: 1.088
C3-H27: 1.091
C3-H28: 1.092
C4-H29: 1.092
C4-H30: 1.091
C4-H31: 1.090
C6-H32: 1.080
C7-H33: 1.081
C8-H34: 1.081
C9-H35: 1.080
N14-H36: 1.010
C15-H37: 1.088
C15-H38: 1.088
C17-H39: 1.076

angle: value (degrees)
C1-Si2-C3: 111.2
C1-Si2-C4: 105.6
C1-Si2-C5: 115.1
C3-Si2-C4: 108.7
C3-Si2-C5: 109.5
C4-Si2-C5: 106.4
Si2-C5-C6: 115.2
Si2-C5-C10: 129.4
C6-C5-C10: 115.2
C5-C6-C7: 122.9
C6-C7-C8: 120.0
C7-C8-C9: 119.1
C8-C9-C10: 120.0
C9-C10-S11: 115.4

**C[Si](C)(C)c1ccccc1[N+](=O)[O-]**

bond: length (Å)
C1-Si2: 1.877
Si2-C3: 1.865
Si2-C4: 1.866
Si2-C5: 1.908
C5:C6: 1.404
C6:C7: 1.391
C7:C8: 1.388
C8:C9: 1.386
C9:C10: 1.388
C10-N11: 1.472
N11=O12: 1.220
N11-O13: 1.224
C10:C5: 1.399
C1-H14: 1.091
C1-H15: 1.091
C1-H16: 1.092
C3-H17: 1.086
C3-H18: 1.091
C3-H19: 1.092
C4-H20: 1.087
C4-H21: 1.092
C4-H22: 1.091
C6-H23: 1.080
C7-H24: 1.081
C8-H25: 1.080
C9-H26: 1.078

angle: value (degrees)
C1-Si2-C3: 105.9
C1-Si2-C4: 105.6
C1-Si2-C5: 105.4
C3-Si2-C4: 114.2
C3-Si2-C5: 112.5
C4-Si2-C5: 112.3
Si2-C5-C6: 117.4
Si2-C5-C10: 128.2
C6-C5-C10: 114.4
C5-C6-C7: 122.8
C6-C7-C8: 120.2
C7-C8-C9: 119.3
C8-C9-C10: 118.9
C9-C10-N11: 115.8

**C[Si](C)(C)c1cccnc1C(=O)Nc1ccc(CO)cc1**

bond: length (Å)
C1-Si2: 1.865
Si2-C3: 1.881
Si2-C4: 1.865
Si2-C5: 1.906
C5:C6: 1.402
C6:C7: 1.388
C7:C8: 1.387
C8:N9: 1.330
N9:C10: 1.339
C10-C11: 1.505
C11=O12: 1.223
C11-N13: 1.352
N13-C14: 1.401
C14:C15: 1.393
C15:C16: 1.393
C16:C17: 1.390
C17-C18: 1.502
C18-O19: 1.424
C17:C20: 1.397
C20:C21: 1.382
C10:C5: 1.404
C21:C14: 1.400
C1-H22: 1.092
C1-H23: 1.092
C1-H24: 1.086
C3-H25: 1.092
C3-H26: 1.091
C3-H27: 1.091
C4-H28: 1.092
C4-H29: 1.086
C4-H30: 1.092
C6-H31: 1.081
C7-H32: 1.080
C8-H33: 1.082
N13-H34: 1.012
C15-H35: 1.076
C16-H36: 1.083
C18-H37: 1.093
C18-H38: 1.089
O19-H39: 0.960
C20-H40: 1.082
C21-H41: 1.083

angle: value (degrees)
C1-Si2-C3: 105.5
C1-Si2-C4: 114.6
C1-Si2-C5: 112.6
C3-Si2-C4: 105.4
C3-Si2-C5: 104.9
C4-Si2-C5: 112.8
Si2-C5-C6: 118.5
Si2-C5-C10: 127.0
C6-C5-C10: 114.6
C5-C6-C7: 121.2
C6-C7-C8: 118.5
C7-C8-N9: 122.4
C8-N9-C10: 118.3
N9-C10-C11: 115.0